Conformers, calculated (gas phase, atoms numbered as in the SMILES, hydrogens last, ±0.4 kJ/mol)

CC(=O)[C@H](Oc1ccccc1)c1ccccc1:

conformer: shape | relative energy (kJ/mol)
- 1: C1-C2-C4-O5 35°; C2-C4-O5-C6 70°; C4-O5-C6-C7 -180°; C2-C4-C12-C13 112° | 0.00
- 2: C1-C2-C4-O5 32°; C2-C4-O5-C6 166°; C4-O5-C6-C7 2°; C2-C4-C12-C13 -78° | 1.56
- 3: C1-C2-C4-O5 33°; C2-C4-O5-C6 163°; C4-O5-C6-C7 -172°; C2-C4-C12-C13 102° | 1.68
- 4: C1-C2-C4-O5 -164°; C2-C4-O5-C6 69°; C4-O5-C6-C7 -176°; C2-C4-C12-C13 67° | 10.82

O=C(O)c1cc(Cl)nc(Br)c1:

- 1: O1-C2-O3-H12 0°; O1-C2-C4-C5 179° | 0.00
- 2: O1-C2-O3-H12 -172°; O1-C2-C4-C5 -156° | 27.62